Conformers, computed (gas phase, atoms numbered as in the SMILES, hydrogens last, ±0.004 eV)

**Clc1cccc2cccc(CC[C@H]3CCCC[C@@H]4CC[C@@H]4C3)c12**

conformer: shape | ΔE (eV)
1: C9-C10-C11-C12 -6°; C10-C11-C12-C13 -173°; C11-C12-C13-C14 176° | 0.000
2: C9-C10-C11-C12 105°; C10-C11-C12-C13 -59°; C11-C12-C13-C14 167° | 0.035
3: C9-C10-C11-C12 -108°; C10-C11-C12-C13 50°; C11-C12-C13-C14 66° | 0.055
4: C9-C10-C11-C12 -94°; C10-C11-C12-C13 175°; C11-C12-C13-C14 -63° | 0.071
5: C9-C10-C11-C12 -95°; C10-C11-C12-C13 174°; C11-C12-C13-C14 71° | 0.079

**Br[C@H]1CO[C@@H](c2ccccc2)C1**

1: O4-C5-C6-C7 27° | 0.000
2: O4-C5-C6-C7 -137° | 0.005

**OCC[C@]1(C(F)F)CCC[C@H]2[C@H](S)CO[C@H]21**

1: H17-O1-C2-C3 -83°; O1-C2-C3-C4 61°; C2-C3-C4-C5 44°; C3-C4-C5-F6 -70°; C11-C12-S13-H31 -68° | 0.000
2: H17-O1-C2-C3 -172°; O1-C2-C3-C4 -61°; C2-C3-C4-C5 -162°; C3-C4-C5-F6 63°; C11-C12-S13-H31 -74° | 0.043
3: H17-O1-C2-C3 -68°; O1-C2-C3-C4 -172°; C2-C3-C4-C5 -69°; C3-C4-C5-F6 62°; C11-C12-S13-H31 -168° | 0.050
4: H17-O1-C2-C3 -163°; O1-C2-C3-C4 69°; C2-C3-C4-C5 49°; C3-C4-C5-F6 -72°; C11-C12-S13-H31 63° | 0.055
5: H17-O1-C2-C3 67°; O1-C2-C3-C4 165°; C2-C3-C4-C5 59°; C3-C4-C5-F6 -70°; C11-C12-S13-H31 172° | 0.064

**OCC[C@]1(C(F)F)CCC[C@H]2[C@@H](S)CO[C@H]21**

1: H17-O1-C2-C3 -176°; O1-C2-C3-C4 -79°; C2-C3-C4-C5 -77°; C3-C4-C5-F6 -56°; C11-C12-S13-H31 65°; C3 on C4 axial; C5 on C4 equatorial; C12 on C11 equatorial; O15 on C16 axial | 0.000
2: H17-O1-C2-C3 -64°; O1-C2-C3-C4 179°; C2-C3-C4-C5 74°; C3-C4-C5-F6 -65°; C11-C12-S13-H31 65°; C3 on C4 axial; C5 on C4 equatorial; C12 on C11 equatorial; O15 on C16 axial | 0.035
3: H17-O1-C2-C3 -69°; O1-C2-C3-C4 -170°; C2-C3-C4-C5 -51°; C3-C4-C5-F6 68°; C11-C12-S13-H31 -170°; C3 on C4 axial; C5 on C4 equatorial; C12 on C11 equatorial; O15 on C16 axial | 0.058
4: H17-O1-C2-C3 -66°; O1-C2-C3-C4 177°; C2-C3-C4-C5 68°; C3-C4-C5-F6 -67°; C11-C12-S13-H31 -81°; C3 on C4 axial; C5 on C4 equatorial; C12 on C11 equatorial; O15 on C16 axial | 0.062
5: H17-O1-C2-C3 170°; O1-C2-C3-C4 75°; C2-C3-C4-C5 -159°; C3-C4-C5-F6 -57°; C11-C12-S13-H31 65°; C3 on C4 axial; C5 on C4 equatorial; C12 on C11 equatorial; O15 on C16 axial | 0.112

**OCC[C@]1(C(F)F)CCC[C@H]2[C@@H](S)CO[C@@H]21**

1: H17-O1-C2-C3 61°; O1-C2-C3-C4 -68°; C2-C3-C4-C5 -54°; C3-C4-C5-F6 -52°; C11-C12-S13-H31 73°; C3 on C4 axial; C5 on C4 equatorial; C12 on C11 equatorial; O15 on C16 equatorial; hydrogen bond O1-H···O15 1.84 Å | 0.000
2: H17-O1-C2-C3 61°; O1-C2-C3-C4 -69°; C2-C3-C4-C5 -56°; C3-C4-C5-F6 -52°; C11-C12-S13-H31 169°; C3 on C4 axial; C5 on C4 equatorial; C12 on C11 equatorial; O15 on C16 equatorial; hydrogen bond O1-H···O15 1.82 Å | 0.005
3: H17-O1-C2-C3 52°; O1-C2-C3-C4 65°; C2-C3-C4-C5 -54°; C3-C4-C5-F6 -174°; C11-C12-S13-H31 -71°; C3 on C4 axial; C5 on C4 equatorial; C12 on C11 equatorial; O15 on C16 equatorial | 0.026
4: H17-O1-C2-C3 179°; O1-C2-C3-C4 -92°; C2-C3-C4-C5 -70°; C3-C4-C5-F6 -59°; C11-C12-S13-H31 67°; C3 on C4 axial; C5 on C4 equatorial; C12 on C11 equatorial; O15 on C16 equatorial | 0.061
5: H17-O1-C2-C3 68°; O1-C2-C3-C4 170°; C2-C3-C4-C5 61°; C3-C4-C5-F6 -71°; C11-C12-S13-H31 68°; C3 on C4 axial; C5 on C4 equatorial; C12 on C11 equatorial; O15 on C16 equatorial | 0.070

**[N-]=[N+]=NC(=O)CC(N)=O**

1: N2-N3-C4-O5 1°; N3-C4-C6-C7 -145°; C4-C6-C7-N8 -32°; C6-C7-N8-H12 11°; hydrogen bond N8-H···O5 2.02 Å | 0.000
2: N2-N3-C4-O5 -5°; N3-C4-C6-C7 -74°; C4-C6-C7-N8 163°; C6-C7-N8-H12 174° | 0.130
3: N2-N3-C4-O5 3°; N3-C4-C6-C7 58°; C4-C6-C7-N8 -125°; C6-C7-N8-H12 16° | 0.134